Enthalpies of isomers (calculated, isolated molecules, 298.15 K)

**C8H14S (±0.19 kcal/mol)**

isomer: enthalpy above the lowest of these (kcal/mol)
- S[C@H]1C[C@H]2CCC[C@@H]1C2: 1.0
- S[C@H]1C[C@@H]2CCC[C@H]1C2: 0.0

**C17H22O3 (±0.9 kcal/mol)**

- C=Cc1c(CO)cccc1C(=O)OC1CCCCCC1: 17.5
- C=C[C@]1(O)CC[C@@H](C)CC[C@@H]1OC(=O)c1ccccc1: 8.0
- O=C(O[C@H]1CC[C@@H]2COCCC[C@H]2C1)c1ccccc1: 0.7
- O=C(O[C@]12CCCC[C@@H]1COCCC2)c1ccccc1: 0.0

**C4H7NO2 (±0.17 kcal/mol)**

- O/N=C\C[C@H]1CO1: 0.4
- O/N=C/C[C@H]1CO1: 0.0

**C6H9ClN2 (±0.19 kcal/mol)**

- C/N=C(\CC#N)CCCl: 0.9
- C/N=C(/CC#N)CCCl: 0.0

**C11H17P (±0.2 kcal/mol)**

- C=C(C)[C@@H]1C=C[C@H](P(C)C)C=C1: 0.4
- C=C(C)[C@@H]1C=C[C@@H](P(C)C)C=C1: 0.0

**C5H6N2O2 (±0.4 kcal/mol)**

- N#CC[C@H](CC=O)N=O: 46.8
- CC(=O)[C@H](CC#N)N=O: 43.5
- N#CCN(C=O)CC=O: 0.0